# Enthalpies of isomers (computed, gas phase, 298.15 K)

## C11H19NO5S3 (±1.3 kJ/mol)

isomer                                                     ΔH relative to the lowest isomer listed (kJ/mol)
O=C(O)[C@@H]1CS[C@@H](S(=O)(=O)N[C@H]2CCCSC2)[C@@H](O)C1   0
O=C(O)[C@@H]1CS[C@@H](S(=O)(=O)N[C@@H]2CCCSC2)[C@H](O)C1   4
O=C(O)[C@@H]1CS[C@@H](S(=O)(=O)N[C@H]2CCCSC2)[C@H](O)C1    5
O=C(O)[C@@H]1CS[C@@H](S(=O)(=O)N[C@@H]2CCCSC2)[C@@H](O)C1  8

## C15H13F (±3 kJ/mol)

isomer                                ΔH relative to the lowest isomer listed (kJ/mol)
Cc1ccc(/C=C/c2ccc(F)cc2)cc1           0
Fc1ccc(/C=C/Cc2ccccc2)cc1             20
Fc1ccc(C/C=C/c2ccccc2)cc1             21
C=Cc1c(F)cccc1Cc1ccccc1               27
Fc1ccc(-c2ccc(C3CC3)cc2)cc1           43
CC#C[C@H]1C=C[C@@H](c2ccc(F)cc2)C=C1  220